Computed proton affinities (gas phase, 298.15 K, from a machine-learned potential, ±0.5 kcal/mol)

c1ccc(OC[SiH2]C2CO2)cc1:

ion formed	atom	proton affinity (kcal/mol)
c1ccc([OH+]C[SiH2]C2CO2)cc1	O	207.6
c1ccc(OC[SiH2]C2C[OH+]2)cc1	O	206.8

NCc1cccnc1[N+](=O)[O-]:

ion formed	atom	proton affinity (kcal/mol)
[NH3+]Cc1cccnc1[N+](=O)[O-]	N	218.7
NCc1ccc[nH+]c1[N+](=O)[O-]	N	214.6

CSCC(C)(C#Cc1csc(N)c1C(=O)O)CB(O)OCCO:

ion formed	atom	proton affinity (kcal/mol)
C[SH+]CC(C)(C#Cc1csc(N)c1C(=O)O)CB(O)OCCO	S	218.9
CSCC(C)(C#Cc1csc([NH3+])c1C(=O)O)CB(O)OCCO	N	207.3
CSCC(C)(C#Cc1csc(N)c1C(O)=[OH+])CB(O)OCCO	O	206.5
CSCC(C)(C#Cc1csc(N)c1C(=O)O)CB([OH2+])OCCO	O	201.1
CSCC(C)(C#Cc1csc(N)c1C(=O)[OH2+])CB(O)OCCO	O	198.3

C=CC=CC(=O)CCO:

ion formed	atom	proton affinity (kcal/mol)
C=CC=CC(=[OH+])CCO	O	215.8

CC(N)CCCl:

ion formed	atom	proton affinity (kcal/mol)
CC([NH3+])CCCl	N	222.7

O=[N+]([O-])c1n[nH]cc1C#Cc1ccccc1:

ion formed	atom	proton affinity (kcal/mol)
O=[N+]([O-])c1[nH+][nH]cc1C#Cc1ccccc1	N	201.8

O=C(CS)OCc1ccc(Cl)cc1:

ion formed	atom	proton affinity (kcal/mol)
[OH+]=C(CS)OCc1ccc(Cl)cc1	O	202.3
O=C(CS)[OH+]Cc1ccc(Cl)cc1	O	184.6